Computed forces (±0.9 kJ/mol/Å), one bond to hydrogen stretched or pressed. Atoms in the order of the SMILES, hydrogens last

| molecule | bond | relaxed length (Å) | length (Å) | force on H, away from its neighbour (kJ/mol/Å) | energy above the relaxed shape (kJ/mol) |
| --- | --- | --- | --- | --- | --- |
| COc1ccc(/C=C\P(C)C)cc1 | C1–H14 | 1.091 | 1.200 | -248.6 | 15.0 |